**Electron affinities of radicals (calculated, gas phase, 298.15 K, machine-learned potential, ±0.6 kcal/mol)**

radical                     anion                        electron affinity (kcal/mol)
[CH2]C(=O)NC1CCC1COC1CCCS1  [CH2-]C(=O)NC1CCC1COC1CCCS1  37.8
CC(=O)[N]C1CCC1COC1CCCS1    CC(=O)[N-]C1CCC1COC1CCCS1    63.4